Deprotonation enthalpies, calculated (isolated molecules, 298.15 K, from a machine-learned potential, ±0.5 kcal/mol):

**c1ccc(CC2CCNCC2)cc1**

ion formed,atom,deprotonation enthalpy (kcal/mol)
c1ccc(CC2CC[N-]CC2)cc1,N,388.6

**C#CN1CCN(C#C)CC1**

ion formed,atom,deprotonation enthalpy (kcal/mol)
[C-]#CN1CCN(C#C)CC1,C,377.0